Calculated positions (Å), a relaxed molecule. Atoms in the order of the SMILES, hydrogens last

COC[C@H]1N[C@H]1OC(F)(F)F

{"atoms": ["C", "O", "C", "C", "N", "C", "O", "C", "F", "F", "F", "H", "H", "H", "H", "H", "H", "H", "H"],
 "positions": [[2.138, 1.275, 2.285], [1.237, 1.59, 1.248], [0.382, 0.507, 0.965], [-0.501, 0.916, -0.17], [0.001, 0.6, -1.522], [-1.166, -0.076, -1.018], [-0.99, -1.433, -0.679], [-1.301, -2.302, -1.657], [-2.597, -2.236, -1.99], [-1.049, -3.521, -1.218], [-0.609, -2.096, -2.775], [2.77, 2.144, 2.439], [2.761, 0.417, 2.016], [1.606, 1.045, 3.214], [0.954, -0.382, 0.685], [-0.227, 0.264, 1.846], [-1.019, 1.855, -0.026], [-0.252, 1.305, -2.202], [-2.14, 0.129, -1.442]]}